# Computed enthalpies of isomers (isolated molecules, 298.15 K)

## C12H19ClF2N4O2S (±0.014 eV)

{"isomer": "CON[C@H]1CCCCO[C@H]1[C@@](Cl)(NCC(F)F)c1ncns1", "delta_h_relative_to_the_lowest_isomer_listed_ev": 0.036}
{"isomer": "CON[C@H]1CCCCO[C@@H]1[C@@](Cl)(NCC(F)F)c1ncns1", "delta_h_relative_to_the_lowest_isomer_listed_ev": 0.005}
{"isomer": "CON[C@H]1CCCCO[C@H]1[C@](Cl)(NCC(F)F)c1ncns1", "delta_h_relative_to_the_lowest_isomer_listed_ev": 0.000}
{"isomer": "CON[C@H]1CCCCO[C@@H]1[C@](Cl)(NCC(F)F)c1ncns1", "delta_h_relative_to_the_lowest_isomer_listed_ev": 0.007}

## C10H8F3N5OS (±0.04 eV)

{"isomer": "O=C(NCc1cnc(C(F)(F)F)s1)Nc1ccncn1", "delta_h_relative_to_the_lowest_isomer_listed_ev": 0.000}
{"isomer": "C#C[C@](N)(OC(F)(F)F)c1c(CC)nnc2snnc12", "delta_h_relative_to_the_lowest_isomer_listed_ev": 4.574}

## C7H14O2 (±0.018 eV)

{"isomer": "CCCCCC(=O)OC", "delta_h_relative_to_the_lowest_isomer_listed_ev": 0.484}
{"isomer": "CCC[C@H](CC)C(=O)O", "delta_h_relative_to_the_lowest_isomer_listed_ev": 0.000}
{"isomer": "COC/C=C(/C)CCO", "delta_h_relative_to_the_lowest_isomer_listed_ev": 1.953}
{"isomer": "CCO[C@]1(O)CC[C@H]1C", "delta_h_relative_to_the_lowest_isomer_listed_ev": 1.526}
{"isomer": "CC(C)(C)[C@H](C=O)CO", "delta_h_relative_to_the_lowest_isomer_listed_ev": 1.082}

## C6H11F3O3 (±0.02 eV)

{"isomer": "CCCOCOCOC(F)(F)F", "delta_h_relative_to_the_lowest_isomer_listed_ev": 0.953}
{"isomer": "COC[C@H](CO)COC(F)(F)F", "delta_h_relative_to_the_lowest_isomer_listed_ev": 0.974}
{"isomer": "OCCC[C@H](O)[C@@H](O)C(F)(F)F", "delta_h_relative_to_the_lowest_isomer_listed_ev": 0.456}
{"isomer": "COCCOCOCC(F)(F)F", "delta_h_relative_to_the_lowest_isomer_listed_ev": 1.719}
{"isomer": "COCC[C@H](O)[C@@H](O)C(F)(F)F", "delta_h_relative_to_the_lowest_isomer_listed_ev": 0.843}
{"isomer": "COCC[C@H](CO)OC(F)(F)F", "delta_h_relative_to_the_lowest_isomer_listed_ev": 0.953}
{"isomer": "CC(C)C(O)(O)COC(F)(F)F", "delta_h_relative_to_the_lowest_isomer_listed_ev": 0.000}
{"isomer": "CCC[C@H](O)[C@@H](O)OC(F)(F)F", "delta_h_relative_to_the_lowest_isomer_listed_ev": 0.115}
{"isomer": "COC(C)(COC(F)(F)F)OC", "delta_h_relative_to_the_lowest_isomer_listed_ev": 1.013}
{"isomer": "CO[C@](O)(CCO)CC(F)(F)F", "delta_h_relative_to_the_lowest_isomer_listed_ev": 0.597}
{"isomer": "OCC[C@H](CO)COC(F)(F)F", "delta_h_relative_to_the_lowest_isomer_listed_ev": 0.596}
{"isomer": "COC(CO)(CC(F)(F)F)OC", "delta_h_relative_to_the_lowest_isomer_listed_ev": 1.164}

## C8H8FNO (±0.02 eV)

{"isomer": "CC(=O)Nc1ccccc1F", "delta_h_relative_to_the_lowest_isomer_listed_ev": 0.007}
{"isomer": "CC(=O)c1cc(F)ccc1N", "delta_h_relative_to_the_lowest_isomer_listed_ev": 0.214}
{"isomer": "CO[C@H]1c2cccnc2[C@@H]1F", "delta_h_relative_to_the_lowest_isomer_listed_ev": 2.365}
{"isomer": "C=Cc1cccc(NO)c1F", "delta_h_relative_to_the_lowest_isomer_listed_ev": 2.672}
{"isomer": "CC(=O)Nc1cccc(F)c1", "delta_h_relative_to_the_lowest_isomer_listed_ev": 0.000}
{"isomer": "CC(=O)c1ccc(F)nc1C", "delta_h_relative_to_the_lowest_isomer_listed_ev": 0.321}

## C8H10F3NO (±0.01 eV)

{"isomer": "CC#CCN(C)/C=C\\OC(F)(F)F", "delta_h_relative_to_the_lowest_isomer_listed_ev": 0.032}
{"isomer": "CC#CCN(C)/C=C/OC(F)(F)F", "delta_h_relative_to_the_lowest_isomer_listed_ev": 0.000}

## C6H10FNO3 (±0.02 eV)

{"isomer": "COC(=O)C[C@H](F)NC(C)=O", "delta_h_relative_to_the_lowest_isomer_listed_ev": 0.063}
{"isomer": "COC(=O)CNC(=O)CCF", "delta_h_relative_to_the_lowest_isomer_listed_ev": 0.435}
{"isomer": "CC(=O)ON1CCO[C@H](F)C1", "delta_h_relative_to_the_lowest_isomer_listed_ev": 2.403}
{"isomer": "CC(=O)N[C@H](F)COC(C)=O", "delta_h_relative_to_the_lowest_isomer_listed_ev": 0.000}

## C13H20Si (±0.01 eV)

{"isomer": "C[Si](C)(C)C/C=C\\Cc1ccccc1", "delta_h_relative_to_the_lowest_isomer_listed_ev": 0.033}
{"isomer": "C[Si](C)(C)C/C=C/Cc1ccccc1", "delta_h_relative_to_the_lowest_isomer_listed_ev": 0.000}